# Reaction enthalpies from bond strengths (calculated, isolated molecules, 298.15 K, bond dissociation enthalpies in kJ/mol, machine-learned potential, ±3 kJ/mol)

COS(=O)(=O)OCc1ccc(C)cc1 + ClCl (chlorine) -> Cc1ccc(COS(=O)(=O)OCCl)cc1 + Cl (hydrogen chloride): ΔH -112 kJ/mol
  broken: C-H in COS(=O)(=O)OCc1ccc(C)cc1 428, Cl-Cl in ClCl (chlorine) 242
  formed: C-Cl in Cc1ccc(COS(=O)(=O)OCCl)cc1 351, H-Cl in Cl (hydrogen chloride) 431